Conformers of CP(C)[C@H](Br)C[S@@](C)=O (calculated, gas phase, atoms numbered as in the SMILES, hydrogens last, machine-learned potential, ±0.1 kcal/mol):

conformer	shape	ΔE (kcal/mol)
1	C1-P2-C4-Br5 -54°; P2-C4-C6-S7 -65°; C4-C6-S7-C8 -166°	0.00
2	C1-P2-C4-Br5 53°; P2-C4-C6-S7 -137°; C4-C6-S7-C8 -74°	0.47
3	C1-P2-C4-Br5 -166°; P2-C4-C6-S7 -132°; C4-C6-S7-C8 -67°	0.73
4	C1-P2-C4-Br5 -50°; P2-C4-C6-S7 -179°; C4-C6-S7-C8 56°	0.80
5	C1-P2-C4-Br5 -58°; P2-C4-C6-S7 67°; C4-C6-S7-C8 172°	0.94